Geometry (calculated, gas phase, Å, at the energy minimum):

17
C5H9NOS
C 0.1866 1.0817 -1.4331
N 0.1029 -1.0833 2.6039
C 0.7163 -0.6780 1.3639
S -1.4297 -1.7465 -0.0059
H 0.9410 0.3907 1.3986
H -1.9225 0.8997 -0.8269
H -0.2037 -2.0457 2.5333
H 0.7821 1.5796 -2.1908
H -0.7399 -0.5436 2.7546
H 1.6817 -1.1843 1.2549
O -0.1201 1.9107 -0.3115
H 1.7096 -0.3290 -0.9937
H 0.4076 -0.9505 -2.0184
C -1.1728 1.5681 -1.2275
H -1.5311 2.3916 -1.8308
C 0.6268 -0.3381 -1.1449
C -0.0349 -0.9230 0.0743

Structure: NCC(=S)C[C@H]1CO1